# Computed interaction energies (isolated molecules, molecules kept rigid in the shapes that they have in contact, zero with the same shapes far apart, ±0.1 kcal/mol)

## chloride ([Cl-]) and dimethyl sulfone (CS(C)(=O)=O), Cl···H

| distance (Å) | interaction energy (kcal/mol) |
| --- | --- |
| 2.06 | -18.4 |
| 2.26 | -21.3 |
| 2.46 | -21.9 |
| 2.66 | -21.5 |
| 2.86 | -20.5 |
| 3.16 | -18.4 |
| 3.46 | -16.3 |
| 3.96 | -13.1 |
| 4.46 | -10.5 |
| 5.46 | -7.3 |
| 6.46 | -5.2 |
| 8.46 | -3.0 |

## O=C(Cl)CBr and ethylene oxide (C1CO1), Br···C

| distance (Å) | interaction energy (kcal/mol) |
| --- | --- |
| 3.67 | -2.9 |
| 3.87 | -5.2 |
| 4.07 | -5.8 |
| 4.27 | -5.5 |
| 4.47 | -4.8 |
| 4.77 | -3.8 |
| 5.07 | -2.9 |
| 5.57 | -1.8 |
| 6.07 | -1.2 |
| 7.07 | -0.5 |
| 8.07 | -0.3 |
| 10.07 | -0.1 |

## CC(C)[C@@H](C)Br and methyl formate (COC=O), Br···H

| distance (Å) | interaction energy (kcal/mol) |
| --- | --- |
| 2.65 | -2.0 |
| 2.85 | -3.6 |
| 3.05 | -3.9 |
| 3.25 | -3.7 |
| 3.45 | -3.3 |
| 3.75 | -2.6 |
| 4.05 | -2.0 |
| 4.55 | -1.2 |
| 5.05 | -0.8 |
| 6.05 | -0.4 |
| 7.05 | -0.2 |
| 9.05 | -0.1 |

## tetramethylammonium (C[N+](C)(C)C) and furan (c1ccoc1), C···C

| distance (Å) | interaction energy (kcal/mol) |
| --- | --- |
| 3.22 | -5.9 |
| 3.42 | -8.1 |
| 3.62 | -8.6 |
| 3.82 | -8.2 |
| 4.02 | -7.6 |
| 4.32 | -6.4 |
| 4.62 | -5.3 |
| 5.12 | -3.9 |
| 5.62 | -2.9 |
| 6.62 | -1.7 |
| 7.62 | -1.1 |
| 9.62 | -0.6 |

## BrN1CC1 and pyridine (c1ccncc1), Br···N

| distance (Å) | interaction energy (kcal/mol) |
| --- | --- |
| 2.39 | -1.4 |
| 2.59 | -3.9 |
| 2.79 | -4.4 |
| 2.99 | -4.1 |
| 3.19 | -3.5 |
| 3.49 | -2.5 |
| 3.79 | -1.7 |
| 4.29 | -0.8 |
| 4.79 | -0.4 |
| 5.79 | 0.0 |
| 6.79 | 0.1 |
| 8.79 | 0.1 |

## CN(C)CCCl and acetone (CC(C)=O), Cl···C

| distance (Å) | interaction energy (kcal/mol) |
| --- | --- |
| 2.97 | -4.7 |
| 3.17 | -6.9 |
| 3.37 | -7.4 |
| 3.57 | -7.1 |
| 3.77 | -6.5 |
| 4.07 | -5.3 |
| 4.37 | -4.2 |
| 4.87 | -2.8 |
| 5.37 | -1.8 |
| 6.37 | -0.8 |
| 7.37 | -0.4 |
| 9.37 | -0.2 |